Isomers of C5H10OS, computed (isolated molecules, 298.15 K, ±0.17 kcal/mol):

isomer,enthalpy above the lowest of these (kcal/mol)
C=C[C@@H](C)[S@](C)=O,0.1
C=C[C@@H](C)[S@@](C)=O,0.0